Relaxed molecules, computed positions (Å). Atoms in the order of the SMILES, hydrogens last

CC#CCOC(=O)Cc1cccs1

Angles: C1–C2–C3 180°, C2–C3–C4 178°, C3–C4–O5 108°, C4–O5–C6 114°, O5–C6–O7 124°, O5–C6–C8 111°, O7–C6–C8 125°, C6–C8–C9 111°, C8–C9–C10 127°, C8–C9–S13 122°, C10–C9–S13 111°, C9–C10–C11 113°, C10–C11–C12 112°, C11–C12–S13 112°, C9–S13–C12 92°

{"atoms": ["C", "C", "C", "C", "O", "C", "O", "C", "C", "C", "C", "C", "S", "H", "H", "H", "H", "H", "H", "H", "H", "H", "H"],
 "positions": [[4.225, -1.861, 1.812], [3.354, -0.784, 1.352], [2.63, 0.101, 0.973], [1.769, 1.192, 0.544], [0.869, 0.693, -0.462], [-0.016, 1.601, -0.903], [-0.036, 2.749, -0.543], [-0.986, 0.975, -1.878], [-2.033, 0.172, -1.164], [-3.32, 0.546, -0.897], [-4.049, -0.445, -0.185], [-3.298, -1.555, 0.073], [-1.706, -1.397, -0.538], [4.63, -1.627, 2.795], [5.056, -2.007, 1.125], [3.673, -2.795, 1.886], [1.186, 1.585, 1.375], [2.349, 2.014, 0.126], [-0.43, 0.352, -2.578], [-1.468, 1.781, -2.423], [-3.725, 1.5, -1.202], [-5.079, -0.339, 0.117], [-3.592, -2.452, 0.59]]}

NC(=O)[C@@H](Cc1ccccc1)c1ccccc1

Angles: N1–C2–O3 122°, N1–C2–C4 114°, O3–C2–C4 123°, C2–C4–C5 111°, C2–C4–C12 110°, C5–C4–C12 112°, C4–C5–C6 111°, C5–C6–C7 121°, C5–C6–C11 120°, C7–C6–C11 118°, C6–C7–C8 121°, C7–C8–C9 120°, C8–C9–C10 120°, C9–C10–C11 120°, C6–C11–C10 121°, C4–C12–C13 121°, C4–C12–C17 120°, C13–C12–C17 119°, C12–C13–C14 121°, C13–C14–C15 120°, C14–C15–C16 120°, C15–C16–C17 120°, C12–C17–C16 120°

{"atoms": ["N", "C", "O", "C", "C", "C", "C", "C", "C", "C", "C", "C", "C", "C", "C", "C", "C", "H", "H", "H", "H", "H", "H", "H", "H", "H", "H", "H", "H", "H", "H", "H"],
 "positions": [[1.193, -3.054, 1.888], [-0.019, -2.515, 1.571], [-1.05, -2.868, 2.109], [0.03, -1.454, 0.477], [-1.379, -1.177, -0.067], [-1.339, -0.224, -1.228], [-1.495, 1.149, -1.039], [-1.402, 2.031, -2.111], [-1.148, 1.55, -3.389], [-0.99, 0.183, -3.592], [-1.086, -0.694, -2.518], [0.682, -0.196, 1.005], [1.678, 0.451, 0.276], [2.236, 1.639, 0.738], [1.802, 2.193, 1.936], [0.809, 1.551, 2.673], [0.253, 0.365, 2.21], [1.233, -3.627, 2.713], [2.033, -2.582, 1.608], [0.649, -1.843, -0.337], [-1.991, -0.777, 0.741], [-1.828, -2.124, -0.365], [-1.686, 1.529, -0.043], [-1.527, 3.091, -1.944], [-1.076, 2.234, -4.223], [-0.8, -0.199, -4.585], [-0.97, -1.759, -2.68], [2.001, 0.034, -0.669], [3.002, 2.134, 0.158], [2.233, 3.117, 2.295], [0.47, 1.975, 3.607], [-0.52, -0.132, 2.783]]}